## Geometry, computed (gas phase, Å, at the energy minimum)

### CC(C)[C@H]1CC[C@H]1NC(=O)[C@]1(CO)CCC[C@](N)(C(F)F)S1, C15H26F2N2O2S

48
C15H26F2N2O2S
H 3.85 0.74 -2.53
C 1.89 2.68 -1.97
H 3.61 -0.70 0.95
H -1.24 -2.53 -1.40
H 0.35 -1.32 0.11
C 3.32 0.35 0.88
H -4.67 -1.25 0.58
H 2.49 0.52 1.57
H 1.42 1.88 -2.54
C -3.62 -1.49 -1.91
C 4.12 0.49 -1.50
H 4.96 1.12 -1.21
C -2.98 -1.64 -0.52
H -0.17 3.53 -1.52
H 4.44 -0.55 -1.48
H 1.20 4.50 -0.96
H -0.27 1.14 -0.71
C 2.94 0.71 -0.55
H 2.56 3.23 -2.63
C -1.90 -2.72 -0.55
C 1.13 2.57 0.05
H 3.25 2.82 -0.28
O -1.15 -0.70 3.64
H -1.74 -2.98 1.58
N -3.99 -2.00 0.47
O 0.22 1.30 2.39
C -1.96 -0.37 2.54
F -4.26 -2.66 -2.22
F -2.70 -1.28 -2.87
C -0.22 0.94 1.30
H 2.12 0.07 -0.88
S -2.34 0.02 -0.16
N 0.15 1.50 0.14
H -0.39 -3.62 0.66
H 1.20 3.02 1.04
H 0.34 -1.63 1.85
H -0.49 0.00 3.69
C 0.86 3.49 -1.16
H -2.40 -3.67 -0.73
C -1.17 -0.27 1.22
H 4.16 0.95 1.21
H -2.71 -1.14 2.44
H -4.48 -2.84 0.18
C -1.09 -2.78 0.73
C 2.46 2.15 -0.64
C -0.30 -1.51 0.97
H -2.47 0.59 2.69
H -4.36 -0.69 -1.94

Rotational constants (GHz): 0.371, 0.168, 0.145

### CC(C)[C@H]1CC[C@H]1NC(=O)[C@@]1(CO)CCC[C@](N)(C(F)F)S1, C15H26F2N2O2S

48
C15H26F2N2O2S
H -2.09 0.29 -0.80
H -1.82 2.68 -2.69
C 1.55 0.87 0.90
F 1.39 -2.46 -3.37
F 0.15 -3.98 -2.43
N 0.31 0.98 0.38
H -0.50 1.59 -2.26
H 1.76 -0.97 2.74
H 3.57 1.06 2.42
C 2.31 -0.46 0.75
H 1.42 -3.72 0.30
O 4.07 0.23 2.33
H 2.60 -2.24 1.88
H -2.39 0.85 1.67
H -0.39 1.91 2.76
N -0.32 -1.39 -1.39
H -0.31 -3.57 0.03
C -2.29 1.93 1.50
H -1.12 -2.00 -1.50
C -1.85 2.23 0.05
H 0.23 -2.81 2.28
H 0.26 3.04 0.15
O 2.06 1.80 1.53
C -2.31 1.33 -1.08
C -0.38 2.25 0.54
H -0.95 3.51 2.22
H -1.89 0.98 -3.18
H -4.35 1.19 -0.33
H 4.36 -1.10 0.84
C 1.20 -3.15 -2.22
C 1.82 -1.48 1.78
C 0.61 -3.00 0.18
H 4.16 0.57 0.28
C 0.50 -2.16 1.45
H -4.18 0.78 -2.03
H -4.10 2.46 -1.52
S 2.32 -1.10 -0.96
H -0.18 -0.91 -2.28
C -0.92 2.45 1.97
H -0.30 -1.43 1.35
H 2.09 -3.75 -2.02
H -3.18 2.42 1.88
C -3.82 1.44 -1.25
H -2.12 3.26 -0.19
C 0.86 -2.18 -1.08
C 3.81 -0.17 1.01
H -0.05 0.24 -0.22
C -1.59 1.66 -2.37

Rotational constants (GHz): 0.293, 0.231, 0.155

### C=CCCC(=O)O[C@H](C=C)CC(C)=O, C11H16O3

30
C11H16O3
O -3.83 -0.96 -1.25
H -1.89 3.46 -2.28
H -5.33 -1.61 0.67
C -2.21 -0.13 0.30
C -1.37 0.30 -0.89
H 5.71 -0.91 -0.49
C -1.96 1.48 -1.61
C 2.11 0.18 0.33
H 1.92 0.70 1.27
O -0.06 0.68 -0.43
H -2.38 0.72 0.97
C -3.54 -0.74 -0.09
H -0.41 2.88 -1.33
H -4.82 -0.12 1.50
H 6.49 -0.06 0.95
H 3.34 -1.41 -0.45
H 4.34 0.06 2.07
H -3.97 -1.62 1.82
H 2.46 0.94 -0.37
C 4.41 -0.40 1.09
C 5.60 -0.46 0.49
C 3.14 -0.93 0.51
H -2.93 1.28 -2.04
C -1.38 2.67 -1.75
H -1.67 -0.88 0.87
H -1.27 -0.54 -1.58
C 0.78 -0.34 -0.17
C -4.48 -1.05 1.04
O 0.50 -1.50 -0.30
H 2.71 -1.69 1.16

Rotational constants (GHz): 1.339, 0.270, 0.239

### CC(C)(Cc1ccccc1)CS(C)(=O)=O, C12H18O2S

33
C12H18O2S
H -1.71 -0.70 -1.25
O -1.89 2.42 2.15
C -2.81 -0.01 2.22
C 0.28 -3.33 -2.02
C 0.77 2.73 0.54
H -2.38 -0.14 3.21
C 1.51 -2.68 -2.03
C 0.42 -0.59 -1.43
H 2.91 1.07 0.15
H -1.84 -3.11 -1.75
H 1.59 3.15 -0.04
C 1.57 -1.32 -1.74
H 0.23 -4.39 -2.25
H 0.09 0.62 2.36
H -0.36 -0.51 1.07
O -2.41 1.29 0.01
S -1.89 1.23 1.35
C -0.81 -1.26 -1.45
H 2.17 -0.42 0.75
H -0.44 1.36 -1.39
H -0.16 3.17 0.19
C -0.88 -2.62 -1.74
H -2.79 -0.93 1.65
C 0.49 0.88 -1.10
H 2.53 -0.82 -1.76
H 2.37 0.98 1.82
H 1.30 1.34 -1.68
C 0.77 1.21 0.39
H 0.91 3.02 1.58
C -0.25 0.54 1.33
H 2.41 -3.22 -2.26
C 2.14 0.67 0.80
H -3.82 0.38 2.30

Rotational constants (GHz): 0.898, 0.380, 0.305